Computed enthalpies of isomers (gas phase, 298.15 K, ±0.17 kcal/mol)

C5H7BrO2:

| isomer | ΔH relative to the lowest isomer listed (kcal/mol) |
| --- | --- |
| O=C1[C@H](Br)CC[C@@H]1O | 0.0 |
| O=C1[C@@H](O)CC[C@@H]1Br | 0.0 |

C4H6N2:

| isomer | ΔH relative to the lowest isomer listed (kcal/mol) |
| --- | --- |
| N#CC/C=C\N | 0.0 |
| N#CC/C=C/N | 0.5 |